Computed enthalpies of homolysis (gas phase, 298.15 K, machine-learned potential, ±1.8 kJ/mol):

CCC([SiH3])Cl:

bond: radicals formed | enthalpy of homolysis (kJ/mol)
- C-H: [CH2]CC([SiH3])Cl + hydrogen atom ([H]) | 426
- C-H: C[CH]C([SiH3])Cl + hydrogen atom ([H]) | 405
- C-H: CC[C]([SiH3])Cl + hydrogen atom ([H]) | 386
- Si-H: CCC([SiH2])Cl + hydrogen atom ([H]) | 386
- C-C: methyl radical ([CH3]) + [CH2]C([SiH3])Cl | 370
- C-C: ethyl radical ([CH2]C) + [SiH3][CH]Cl | 349
- C-Si: CC[CH]Cl + [SiH3] | 340
- C-Cl: CC[CH][SiH3] + chlorine atom ([Cl]) | 339

CC(=O)NC=C=CCl:

- C-H: [CH2]C(=O)NC=C=CCl + hydrogen atom ([H]) | 415
- N-H: CC(=O)[N]C=C=CCl + hydrogen atom ([H]) | 402
- C-H: CC(=O)N[C]=C=CCl + hydrogen atom ([H]) | 374
- C-H: CC(=O)NC=C=[C]Cl + hydrogen atom ([H]) | 373
- C-C: methyl radical ([CH3]) + O=[C]NC=C=CCl | 369
- C-N: CC([NH])=O + [CH]=C=CCl | 348
- C-N: acetyl radical (C[C]=O) + [NH]C=C=CCl | 342
- C-Cl: [CH]=C=CNC(C)=O + chlorine atom ([Cl]) | 275